Calculated forces (±0.009 eV/Å), one bond to hydrogen stretched or pressed. Atoms in the order of the SMILES, hydrogens last

molecule                       bond     relaxed length (Å)  length (Å)  force on H, away from its neighbour (eV/Å)  energy above the relaxed shape (eV)
CC(C)(C)/C=C\c1ccc(F)cc1       C12–H27  1.08                0.95        6.69                                        0.38
CC(=O)CCOC(=O)CN(C)C           C11–H23  1.10                1.31        -3.91                                       0.52
CC(=O)C[C@@](N)(O)C[C@@H]1CO1  C4–H15   1.09                1.20        -2.62                                       0.16